Computed vibrations (isolated molecules, harmonic)

C[S@](=O)[N@]1C[C@H]1C(C)(C)C, C7H15NOS

Frequencies (harmonic, cm-1): 46, 76, 123, 160, 218, 223, 230, 267, 274, 298, 313, 330, 358, 388, 423, 466, 500, 516, 668, 713, 730, 859, 896, 951, 953, 955, 959, 964, 988, 1013, 1049, 1071, 1107, 1137, 1140, 1188, 1247, 1249, 1266, 1316, 1330, 1398, 1400, 1413, 1435, 1455, 1465, 1486, 1493, 1495, 1503, 1512, 1514, 1530, 3024, 3027, 3035, 3050, 3100, 3105, 3105, 3108, 3111, 3118, 3121, 3126, 3159, 3166, 3227
Zero-point energy: 5.867 eV
Entropy at 298.15 K (vibrations below 60 cm^-1 counted as 60): 443.8 J/(mol K)
Rotational constants (GHz): 2.051, 0.732, 0.675

C[S@](=O)[N@@]1C[C@@H]1C(C)(C)C, C7H15NOS

Frequencies (harmonic, cm-1): 49, 73, 111, 154, 206, 220, 228, 253, 270, 280, 303, 335, 360, 373, 418, 472, 504, 537, 667, 712, 734, 858, 905, 952, 954, 956, 963, 968, 976, 1010, 1049, 1068, 1101, 1134, 1139, 1186, 1248, 1251, 1268, 1320, 1331, 1398, 1400, 1415, 1437, 1456, 1465, 1486, 1491, 1492, 1499, 1511, 1512, 1530, 3026, 3028, 3035, 3050, 3102, 3105, 3106, 3109, 3112, 3112, 3121, 3127, 3157, 3169, 3229
Zero-point energy: 5.863 eV
Entropy at 298.15 K (vibrations below 60 cm^-1 counted as 60): 447.1 J/(mol K)
Rotational constants (GHz): 2.338, 0.646, 0.632